**Proton affinities (computed, isolated molecules, 298.15 K, machine-learned potential, ±0.5 kcal/mol)**

CSc1cccnc1F

ion formed       atom  proton affinity (kcal/mol)
CSc1ccc[nH+]c1F  N     215.3
C[SH+]c1cccnc1F  S     194.4

CSc1cccnc1[N+](=O)[O-]

ion formed                  atom  proton affinity (kcal/mol)
CSc1ccc[nH+]c1[N+](=O)[O-]  N     209.9
C[SH+]c1cccnc1[N+](=O)[O-]  S     192.3

CSc1ncccc1-c1ccccc1

ion formed               atom  proton affinity (kcal/mol)
CSc1[nH+]cccc1-c1ccccc1  N     227.3
C[SH+]c1ncccc1-c1ccccc1  S     204.2